## Electron affinities of radicals, computed (gas phase, 298.15 K, from a machine-learned potential, ±0.02 eV)

| radical | anion | electron affinity (eV) |
| --- | --- | --- |
| CP(C)C([O])C(O)C=O | CP(C)C([O-])C(O)C=O | 2.843 |
| CP(C)C(O)[C](O)C=O | CP(C)C(O)[C-](O)C=O | 1.846 |
| CP(C)C(O)C([O])C=O | CP(C)C(O)C([O-])C=O | 3.292 |
| [CH2]S(=O)(=O)C(O)C(O)C=O | [CH2-]S(=O)(=O)C(O)C(O)C=O | 2.984 |
| CS(=O)(=O)[C](O)C(O)C=O | CS(=O)(=O)[C-](O)C(O)C=O | 2.162 |
| CS(=O)(=O)C([O])C(O)C=O | CS(=O)(=O)C([O-])C(O)C=O | 3.965 |
| CS(=O)(=O)C(O)[C](O)C=O | CS(=O)(=O)C(O)[C-](O)C=O | 2.321 |
| CS(=O)(=O)C(O)C([O])C=O | CS(=O)(=O)C(O)C([O-])C=O | 3.584 |
| CSC([O])C(O)C=O | CSC([O-])C(O)C=O | 3.137 |
| CSC(O)[C](O)C=O | CSC(O)[C-](O)C=O | 2.029 |
| CSC(O)C([O])C=O | CSC(O)C([O-])C=O | 3.160 |
| C[Si](C)(C)C([O])C(O)C=O | C[Si](C)(C)C([O-])C(O)C=O | 2.517 |
| C[Si](C)(C)C(O)[C](O)C=O | C[Si](C)(C)C(O)[C-](O)C=O | 1.842 |
| C[Si](C)(C)C(O)C([O])C=O | C[Si](C)(C)C(O)C([O-])C=O | 3.085 |
| N#Cc1ccc(C([O])C(O)C=O)cc1 | N#Cc1ccc(C([O-])C(O)C=O)cc1 | 3.605 |
| N#Cc1ccc(C(O)[C](O)C=O)cc1 | N#Cc1ccc(C(O)[C-](O)C=O)cc1 | 2.270 |
| N#Cc1ccc(C(O)C([O])C=O)cc1 | N#Cc1ccc(C(O)C([O-])C=O)cc1 | 3.612 |
| [NH]C(=O)C(O)C(O)C=O | [NH-]C(=O)C(O)C(O)C=O | 3.888 |
| NC(=O)[C](O)C(O)C=O | NC(=O)[C-](O)C(O)C=O | 1.621 |
| NC(=O)C([O])C(O)C=O | NC(=O)C([O-])C(O)C=O | 3.398 |
| NC(=O)C(O)[C](O)C=O | NC(=O)C(O)[C-](O)C=O | 1.957 |
| NC(=O)C(O)C([O])C=O | NC(=O)C(O)C([O-])C=O | 3.385 |
| NCC([O])C(O)C=O | NCC([O-])C(O)C=O | 3.089 |
| NCC(O)[C](O)C=O | NCC(O)[C-](O)C=O | 1.710 |
| NCC(O)C([O])C=O | NCC(O)C([O-])C=O | 2.919 |
| O=C[C](O)C(O)B(O)O | O=C[C-](O)C(O)B(O)O | 2.005 |
| [O]C(C=O)C(O)B(O)O | O=CC([O-])C(O)B(O)O | 3.413 |
| [O]C(B(O)O)C(O)C=O | O=CC(O)C([O-])B(O)O | 3.073 |
| [O]B(O)C(O)C(O)C=O | O=CC(O)C(O)B([O-])O | 3.640 |
| O=C[C](O)C(O)C(F)(F)F | O=C[C-](O)C(O)C(F)(F)F | 2.204 |
| [O]C(C=O)C(O)C(F)(F)F | O=CC([O-])C(O)C(F)(F)F | 3.574 |
| [O]C(C(O)C=O)C(F)(F)F | O=CC(O)C([O-])C(F)(F)F | 3.655 |
| O=C[C](O)C(O)C1CCC1 | O=C[C-](O)C(O)C1CCC1 | 1.807 |
| [O]C(C=O)C(O)C1CCC1 | O=CC([O-])C(O)C1CCC1 | 3.061 |
| [O]C(C(O)C=O)C1CCC1 | O=CC(O)C([O-])C1CCC1 | 3.010 |
| O=C[C](O)C(O)C=O | O=C[C-](O)C(O)C=O | 2.046 |
| [O]C(C=O)C(O)C=O | O=CC([O-])C(O)C=O | 3.455 |
| O=C[C](O)C(O)CC(=O)O | O=C[C-](O)C(O)CC(=O)O | 2.246 |
| [O]C(C=O)C(O)CC(=O)O | O=CC([O-])C(O)CC(=O)O | 3.234 |
| O=CC(O)C(O)[CH]C(=O)O | O=CC(O)C(O)[CH-]C(=O)O | 2.619 |
| [O]C(=O)CC(O)C(O)C=O | O=CC(O)C(O)CC(=O)[O-] | 4.235 |